# Computed proton affinities (gas phase, 298.15 K, ±2 kJ/mol)

## Cc1ccc(C2C=COC2)cc1

ion formed: atom, proton affinity (kJ/mol)
Cc1ccc(C2C=C[OH+]C2)cc1: O, 797.0

## CS(=O)(=O)c1cnc(Cc2ccccc2)cn1

CS(=O)(=O)c1c[nH+]c(Cc2ccccc2)cn1: N, 897.8
CS(=O)(=O)c1cnc(Cc2ccccc2)c[nH+]1: N, 885.0
CS(=O)(=[OH+])c1cnc(Cc2ccccc2)cn1: O, 831.5

## CC(C)c1cccc(C=O)c1

CC(C)c1cccc(C=[OH+])c1: O, 849.2

## C=CCNS(=O)(=O)c1cccc(C=C)c1

C=CCNS(=O)(=[OH+])c1cccc(C=C)c1: O, 836.9

## CN(C)C=CS(C)(=O)=O

C[NH+](C)C=CS(C)(=O)=O: N, 899.9
CN(C)C=CS(C)(=O)=[OH+]: O, 886.0